Heats of reaction, computed (gas phase, 298.15 K, ±0.7 kcal/mol)

reaction	ΔH (kcal/mol)
CN(C)c1ccc(C=O)[nH]1 + CN -> CN=Cc1ccc(N(C)C)[nH]1 + O	-3.6
CN(C)c1ccc(C=O)[nH]1 + O[N+](=O)[O-] -> CN(C)c1[nH]c(C=O)cc1[N+](=O)[O-] + O	-28.1
CN(C)c1ccc(C=O)[nH]1 + O[N+](=O)[O-] -> CN(C)c1cc([N+](=O)[O-])c(C=O)[nH]1 + O	-28.2
CN(C)c1ccc(C=O)[nH]1 + ClCl -> CN(C)c1cc(Cl)c(C=O)[nH]1 + Cl	-27.2
CN(C)c1ccc(N)[nH]1 + ClCl -> CN(C)c1cc(Cl)c(N)[nH]1 + Cl	-28.9
CN(C)c1ccc(N)[nH]1 + O[N+](=O)[O-] -> CN(C)c1[nH]c(N)cc1[N+](=O)[O-] + O	-31.7
CN(C)c1ccc(N)[nH]1 + O[N+](=O)[O-] -> CN(C)c1cc([N+](=O)[O-])c(N)[nH]1 + O	-37.2
CN(C)c1ccc(N)[nH]1 + ClCl -> CN(C)c1[nH]c(N)cc1Cl + Cl	-27.6
CN(C)c1ccc(O)[nH]1 + O[N+](=O)[O-] -> CN(C)c1[nH]c(O)cc1[N+](=O)[O-] + O	-31.6
CN(C)c1ccc(O)[nH]1 + ClCl -> CN(C)c1[nH]c(O)cc1Cl + Cl	-27.6
CN(C)c1ccc(O)[nH]1 + ClCl -> CN(C)c1cc(Cl)c(O)[nH]1 + Cl	-28.5
CN(C)c1ccc(O)[nH]1 + ClCl -> CN(CCl)c1ccc(O)[nH]1 + Cl	-34.6
CN(C)c1ccc(S(C)(=O)=O)[nH]1 + O[N+](=O)[O-] -> CN(C)c1[nH]c(S(C)(=O)=O)cc1[N+](=O)[O-] + O	-27.1
CN(C)c1ccc(S(C)(=O)=O)[nH]1 + ClCl -> CN(C)c1cc(Cl)c(S(C)(=O)=O)[nH]1 + Cl	-26.4
CN(C)c1ccc(S(C)(=O)=O)[nH]1 + O[N+](=O)[O-] -> CN(C)c1cc([N+](=O)[O-])c(S(C)(=O)=O)[nH]1 + O	-27.5
CN(C)c1ccc(S(C)(=O)=O)[nH]1 + ClCl -> CN(C)c1[nH]c(S(C)(=O)=O)cc1Cl + Cl	-25.4
COC(=O)c1ccc(C(C)C)[nH]1 + ClCl -> CC(C)c1ccc(C(=O)OCCl)[nH]1 + Cl	-28.4
COC(=O)c1ccc(C(C)C)[nH]1 + ClCl -> COC(=O)c1cc(Cl)c(C(C)C)[nH]1 + Cl	-27.8
COC(=O)c1ccc(C(C)C)[nH]1 + ClCl -> COC(=O)c1[nH]c(C(C)C)cc1Cl + Cl	-25.9
COC(=O)c1ccc(C(C)C)[nH]1 + O -> CC(C)c1ccc(C(=O)O)[nH]1 + CO	4.8
COC(=O)c1ccc(C(F)(F)F)[nH]1 + O -> CO + O=C(O)c1ccc(C(F)(F)F)[nH]1	5.1
COC(=O)c1ccc(C(F)(F)F)[nH]1 + O[N+](=O)[O-] -> COC(=O)c1[nH]c(C(F)(F)F)cc1[N+](=O)[O-] + O	-21.9
COC(=O)c1ccc(C(F)(F)F)[nH]1 + ClCl -> COC(=O)c1cc(Cl)c(C(F)(F)F)[nH]1 + Cl	-25.3
COC(=O)c1ccc(C(F)(F)F)[nH]1 + C -> COC=O + Cc1ccc(C(F)(F)F)[nH]1	10.9
COC(=O)c1ccc(C)[nH]1 + ClCl -> COC(=O)c1ccc(CCl)[nH]1 + Cl	-26.5
COC(=O)c1ccc(C)[nH]1 + ClCl -> Cc1ccc(C(=O)OCCl)[nH]1 + Cl	-28.5
COC(=O)c1ccc(C)[nH]1 + ClCl -> COC(=O)c1[nH]c(C)cc1Cl + Cl	-25.9
COC(=O)c1ccc(C2CC2)[nH]1 + C -> COC=O + Cc1ccc(C2CC2)[nH]1	13.3
COC(=O)c1ccc(C2CC2)[nH]1 + O[N+](=O)[O-] -> COC(=O)c1[nH]c(C2CC2)cc1[N+](=O)[O-] + O	-24.2
COC(=O)c1ccc(C2CC2)[nH]1 + ClCl -> O=C(OCCl)c1ccc(C2CC2)[nH]1 + Cl	-28.5
COC(=O)c1ccc(C2CC2)[nH]1 + [H][H] -> COC(=O)c1ccc(C(C)C)[nH]1	-37.2
COC(=O)c1ccc(F)[nH]1 + O[N+](=O)[O-] -> COC(=O)c1cc([N+](=O)[O-])c(F)[nH]1 + O	-25.5
COC(=O)c1ccc(F)[nH]1 + ClCl -> COC(=O)c1cc(Cl)c(F)[nH]1 + Cl	-24.6
COC(=O)c1ccc(F)[nH]1 + C -> COC=O + Cc1ccc(F)[nH]1	13.0
COC(=O)c1ccc(F)[nH]1 + ClCl -> COC(=O)c1[nH]c(F)cc1Cl + Cl	-25.2
COC(=O)c1ccc(OC(C)=O)[nH]1 + O -> CC(=O)O + COC(=O)c1ccc(O)[nH]1	-1.3
COC(=O)c1ccc(OC(C)=O)[nH]1 + ClCl -> COC(=O)c1[nH]c(OC(C)=O)cc1Cl + Cl	-25.4
COC(=O)c1ccc(OC(C)=O)[nH]1 + O[N+](=O)[O-] -> COC(=O)c1[nH]c(OC(C)=O)cc1[N+](=O)[O-] + O	-23.1
COC(=O)c1ccc(OC(C)=O)[nH]1 + C -> CC(=O)Oc1ccc(C)[nH]1 + COC=O	12.5
COC(=O)c1ccc(S)[nH]1 + C -> COC=O + Cc1ccc(S)[nH]1	11.8
COC(=O)c1ccc(S)[nH]1 + ClCl -> COC(=O)c1[nH]c(S)cc1Cl + Cl	-25.4
COC(=O)c1ccc(S)[nH]1 + O[N+](=O)[O-] -> COC(=O)c1[nH]c(S)cc1[N+](=O)[O-] + O	-22.8
COC(=O)c1ccc(S)[nH]1 + O[N+](=O)[O-] -> COC(=O)c1cc([N+](=O)[O-])c(S)[nH]1 + O	-29.8
COC(=O)c1ccc(SC)[nH]1 + ClCl -> COC(=O)c1ccc(SCCl)[nH]1 + Cl	-27.5
COC(=O)c1ccc(SC)[nH]1 + O[N+](=O)[O-] -> COC(=O)c1[nH]c(SC)cc1[N+](=O)[O-] + O	-23.2
COC(=O)c1ccc(SC)[nH]1 + OO -> COC(=O)c1ccc(S(C)=O)[nH]1 + O	-49.4
COC(=O)c1ccc(SC)[nH]1 + C -> COC=O + CSc1ccc(C)[nH]1	14.1